Molecules relaxed and distorted: calculated positions (nm); atoms in the order of the SMILES, hydrogens last

CC[C@@H](O)/C=C\C(=O)c1ccc(F)cc1:

47.9 kJ/mol higher:
28
positions
C 0.0034 -0.0253 0.4655
C -0.1037 -0.0162 0.3496
C -0.0451 -0.0633 0.2209
O -0.0104 -0.1988 0.2285
C -0.1469 -0.0442 0.1096
C -0.1261 -0.0438 -0.0212
C 0.0137 -0.0542 -0.0772
O 0.0966 -0.1231 -0.0241
C 0.0397 0.0121 -0.2085
C 0.1606 -0.0302 -0.2772
C 0.1923 0.0336 -0.3963
C 0.1105 0.1336 -0.4444
F 0.1453 0.1911 -0.5601
C -0.0035 0.1745 -0.3797
C -0.0388 0.1083 -0.2590
H 0.0429 -0.1247 0.4731
H 0.0843 0.0462 0.4424
H -0.0380 0.0094 0.5570
H -0.1406 0.0830 0.3428
H -0.1887 -0.0830 0.3782
H 0.0402 0.0033 0.1917
H 0.0408 -0.2123 0.1515
H -0.2535 -0.0360 0.1432
H -0.2053 -0.0261 -0.0945
H 0.2201 -0.1075 -0.2318
H 0.2840 0.0040 -0.4537
H -0.0627 0.2495 -0.4254
H -0.1262 0.1424 -0.2075

Relaxed:
28
positions
C 0.0028 -0.0216 0.4638
C -0.1015 -0.0174 0.3533
C -0.0460 -0.0610 0.2192
O -0.0070 -0.1969 0.2300
C -0.1488 -0.0449 0.1098
C -0.1232 -0.0412 -0.0217
C 0.0127 -0.0567 -0.0785
O 0.0983 -0.1233 -0.0217
C 0.0435 0.0094 -0.2081
C 0.1598 -0.0281 -0.2760
C 0.1942 0.0325 -0.3957
C 0.1113 0.1317 -0.4456
F 0.1443 0.1911 -0.5609
C -0.0040 0.1722 -0.3807
C -0.0378 0.1096 -0.2613
H 0.0424 -0.1224 0.4749
H 0.0860 0.0449 0.4408
H -0.0398 0.0095 0.5589
H -0.1417 0.0836 0.3427
H -0.1854 -0.0831 0.3779
H 0.0415 0.0003 0.1948
H 0.0416 -0.2156 0.1488
H -0.2523 -0.0365 0.1415
H -0.2047 -0.0277 -0.0914
H 0.2221 -0.1051 -0.2331
H 0.2832 0.0048 -0.4502
H -0.0647 0.2505 -0.4232
H -0.1268 0.1411 -0.2090

COC(=O)CC(=O)/N=C\c1ccco1:

Relaxed:
23
positions
C -0.1915 -0.1418 -0.0465
O -0.1653 -0.0035 -0.0725
C -0.0828 0.0191 -0.1760
O -0.0389 -0.0678 -0.2465
C -0.0533 0.1663 -0.1912
C 0.0445 0.2181 -0.0866
O 0.1550 0.2565 -0.1152
N -0.0094 0.2350 0.0418
C 0.0071 0.1534 0.1379
C 0.0743 0.0254 0.1354
C 0.0949 -0.0674 0.2334
C 0.1632 -0.1762 0.1714
C 0.1784 -0.1413 0.0410
O 0.1251 -0.0191 0.0175
H -0.0991 -0.1933 -0.0214
H -0.2601 -0.1432 0.0374
H -0.2361 -0.1889 -0.1336
H -0.0084 0.1824 -0.2886
H -0.1464 0.2221 -0.1816
H -0.0352 0.1802 0.2344
H 0.0648 -0.0584 0.3362
H 0.1966 -0.2676 0.2172
H 0.2226 -0.1899 -0.0441

192.0 kJ/mol higher:
23
positions
C -0.1949 -0.1432 -0.0479
O -0.1717 -0.0048 -0.0835
C -0.0853 0.0197 -0.1725
O -0.0379 -0.0686 -0.2487
C -0.0470 0.1651 -0.1969
C 0.0433 0.2143 -0.0812
O 0.1487 0.2559 -0.1170
N -0.0046 0.2322 0.0428
C 0.0054 0.1564 0.1322
C 0.0739 0.0262 0.1414
C 0.1007 -0.0646 0.2343
C 0.1692 -0.1827 0.1679
C 0.1749 -0.1498 0.0370
O 0.1208 -0.0235 0.0162
H -0.1006 -0.1883 -0.0246
H -0.2631 -0.1443 0.0297
H -0.2329 -0.1798 -0.1405
H -0.0132 0.1761 -0.2905
H -0.1465 0.2275 -0.1833
H -0.0372 0.1816 0.2373
H 0.0595 -0.0594 0.3403
H 0.1953 -0.2702 0.2131
H 0.2216 -0.1877 -0.0447

OCC[C@@H](Br)Oc1ccccc1:

152.2 kJ/mol higher:
23
positions
O 0.1335 0.2732 0.0671
C 0.1365 0.2658 -0.0686
C -0.0138 0.2609 -0.0868
C -0.0730 0.1396 -0.0193
Br -0.2705 0.1490 -0.0342
O -0.0241 0.0267 -0.0819
C -0.0326 -0.0947 -0.0178
C -0.0984 -0.1155 0.1027
C -0.0985 -0.2435 0.1581
C -0.0348 -0.3490 0.0944
C 0.0299 -0.3265 -0.0269
C 0.0310 -0.1999 -0.0833
H 0.2565 0.2690 0.0854
H 0.1759 0.3541 -0.1194
H 0.1823 0.1769 -0.1123
H -0.0383 0.2579 -0.1929
H -0.0590 0.3500 -0.0436
H -0.0539 0.1384 0.0876
H -0.1510 -0.0357 0.1527
H -0.1498 -0.2599 0.2517
H -0.0358 -0.4476 0.1382
H 0.0795 -0.4078 -0.0779
H 0.0805 -0.1802 -0.1772

Relaxed:
23
positions
O 0.1619 0.2723 0.0713
C 0.1365 0.2658 -0.0686
C -0.0138 0.2609 -0.0868
C -0.0730 0.1396 -0.0193
Br -0.2705 0.1490 -0.0342
O -0.0241 0.0267 -0.0819
C -0.0326 -0.0947 -0.0178
C -0.0984 -0.1155 0.1027
C -0.0985 -0.2435 0.1581
C -0.0348 -0.3490 0.0944
C 0.0299 -0.3265 -0.0269
C 0.0310 -0.1999 -0.0833
H 0.2565 0.2690 0.0854
H 0.1759 0.3541 -0.1194
H 0.1823 0.1769 -0.1123
H -0.0383 0.2579 -0.1929
H -0.0590 0.3500 -0.0436
H -0.0539 0.1384 0.0876
H -0.1510 -0.0357 0.1527
H -0.1498 -0.2599 0.2517
H -0.0358 -0.4476 0.1382
H 0.0795 -0.4078 -0.0779
H 0.0805 -0.1802 -0.1772

OCc1ncccc1-c1ccc(C(F)(F)F)cc1:

33.9 kJ/mol higher:
28
positions
O 0.1706 -0.2804 -0.2197
C 0.0991 -0.1724 -0.1684
C 0.1881 -0.0828 -0.0891
N 0.3184 -0.0966 -0.1058
C 0.4057 -0.0190 -0.0372
C 0.3610 0.0758 0.0563
C 0.2230 0.0890 0.0722
C 0.1361 0.0075 0.0003
C -0.0108 0.0293 0.0221
C -0.0990 0.0588 -0.0818
C -0.2345 0.0753 -0.0589
C -0.2884 0.0577 0.0680
C -0.4319 0.0824 0.0920
F -0.5057 0.0667 -0.0174
F -0.4525 0.2062 0.1433
F -0.4813 -0.0016 0.1867
C -0.2026 0.0321 0.1738
C -0.0618 0.0134 0.1508
H 0.2662 -0.2556 -0.2114
H 0.0179 -0.2109 -0.1063
H 0.0543 -0.1203 -0.2500
H 0.5098 -0.0372 -0.0573
H 0.4338 0.1291 0.1099
H 0.1875 0.1609 0.1474
H -0.0570 0.0716 -0.1811
H -0.2978 0.1005 -0.1439
H -0.2398 0.0226 0.2723
H -0.0025 -0.0082 0.2336

Relaxed:
28
positions
O 0.1734 -0.2821 -0.2215
C 0.0995 -0.1747 -0.1697
C 0.1865 -0.0814 -0.0880
N 0.3174 -0.0968 -0.1071
C 0.4024 -0.0207 -0.0375
C 0.3605 0.0731 0.0554
C 0.2240 0.0889 0.0756
C 0.1339 0.0121 0.0025
C -0.0118 0.0283 0.0239
C -0.0975 0.0589 -0.0818
C -0.2336 0.0760 -0.0603
C -0.2852 0.0619 0.0680
C -0.4313 0.0836 0.0936
F -0.5045 0.0695 -0.0171
F -0.4551 0.2069 0.1410
F -0.4790 -0.0023 0.1845
C -0.2011 0.0317 0.1746
C -0.0652 0.0152 0.1523
H 0.2660 -0.2552 -0.2146
H 0.0189 -0.2133 -0.1071
H 0.0530 -0.1181 -0.2511
H 0.5076 -0.0366 -0.0571
H 0.4325 0.1320 0.1101
H 0.1868 0.1612 0.1469
H -0.0573 0.0715 -0.1814
H -0.2992 0.1000 -0.1426
H -0.2419 0.0201 0.2739
H 0.0003 -0.0096 0.2348

CC(=O)O[C@@H](O)CC(=O)CCCO:

Relaxed:
27
positions
C 0.3248 -0.1247 0.1540
C 0.1803 -0.1382 0.1908
O 0.1306 -0.2323 0.2472
O 0.1106 -0.0299 0.1515
C -0.0313 -0.0326 0.1752
O -0.0753 0.0980 0.1708
C -0.0986 -0.1251 0.0731
C -0.0758 -0.0759 -0.0677
O 0.0271 -0.1017 -0.1270
C -0.1854 0.0077 -0.1305
C -0.1340 0.1012 -0.2388
C -0.0695 0.2251 -0.1789
O 0.0234 0.1942 -0.0751
H 0.3332 -0.1196 0.0457
H 0.3798 -0.2101 0.1918
H 0.3650 -0.0323 0.1952
H -0.0493 -0.0711 0.2753
H -0.0411 0.1394 0.0896
H -0.0564 -0.2247 0.0842
H -0.2050 -0.1274 0.0966
H -0.2375 0.0625 -0.0517
H -0.2576 -0.0638 -0.1713
H -0.2156 0.1332 -0.3037
H -0.0622 0.0476 -0.3008
H -0.1450 0.2875 -0.1312
H -0.0208 0.2844 -0.2564
H 0.0858 0.1287 -0.1080

969.4 kJ/mol higher:
27
positions
C 0.3339 -0.1251 0.1541
C 0.1725 -0.1472 0.1850
O 0.1130 -0.2262 0.2232
O 0.0989 -0.0344 0.1455
C -0.0338 -0.0285 0.1618
O -0.0803 0.1082 0.1684
C -0.1159 -0.1358 0.0587
C -0.0846 -0.0751 -0.0954
O 0.0177 -0.0900 -0.1266
C -0.1879 0.0170 -0.1314
C -0.1414 0.0930 -0.2271
C -0.0714 0.2372 -0.1805
O 0.0206 0.1796 -0.0671
H 0.3311 -0.1221 0.0542
H 0.3873 -0.2087 0.1709
H 0.3721 -0.0362 0.1891
H -0.0470 -0.0614 0.2567
H -0.0635 0.1579 0.0900
H -0.0644 -0.2246 0.0807
H -0.2040 -0.1350 0.1097
H -0.2388 0.0664 -0.0472
H -0.2440 -0.0670 -0.1753
H -0.2098 0.1356 -0.2933
H -0.0515 0.0337 -0.2996
H -0.1597 0.2794 -0.0940
H -0.0280 0.2712 -0.2450
H 0.0948 0.1321 -0.0972

COC(=O)CC(=N)S:

76.6 kJ/mol higher:
15
positions
C -0.1057 0.1230 0.2150
O 0.0057 0.0425 0.1458
C 0.0080 0.0667 0.0130
O -0.0646 0.1505 -0.0517
C 0.1097 -0.0152 -0.0488
C 0.0567 -0.1354 -0.1247
N 0.0976 -0.2551 -0.0930
S -0.0610 -0.1075 -0.2582
H -0.0981 0.0956 0.3136
H -0.0814 0.2307 0.2076
H -0.2077 0.0945 0.1720
H 0.1633 0.0516 -0.1191
H 0.1780 -0.0610 0.0240
H 0.0496 -0.3190 -0.1554
H -0.0807 0.0330 -0.2272

Relaxed:
15
positions
C -0.1013 0.1224 0.2125
O 0.0003 0.0467 0.1451
C 0.0075 0.0685 0.0138
O -0.0639 0.1461 -0.0454
C 0.1141 -0.0161 -0.0512
C 0.0567 -0.1338 -0.1268
N 0.0960 -0.2507 -0.0965
S -0.0568 -0.1011 -0.2587
H -0.0962 0.0915 0.3162
H -0.0814 0.2287 0.2027
H -0.1989 0.1001 0.1702
H 0.1680 0.0477 -0.1212
H 0.1820 -0.0558 0.0236
H 0.0519 -0.3215 -0.1549
H -0.0779 0.0279 -0.2294